Computed reaction enthalpies from bond strengths (isolated molecules, 298.15 K, bond dissociation enthalpies in kcal/mol, machine-learned potential, ±0.5 kcal/mol):

COCC=CSC + S (hydrogen sulfide) -> CSC=CS + COC (dimethyl ether): ΔH 4.1 kcal/mol
  broken: C-C in COCC=CSC 97.5, S-H in S (hydrogen sulfide) 90.9
  formed: C-S in CSC=CS 88.2, C-H in COC (dimethyl ether) 96.1